Tautomeric equilibria, computed (gas phase, 298.15 K, ±0.4 to 0.9 kcal/mol):

tautomer A: tautomer B | ΔH (A to B) (kcal/mol) | ΔG (A to B) (kcal/mol)
CNc1ccc(CN)cc1Cc1nccs1: CNc1ccc(CN)cc1C=C1NC=CS1 | 18.2 | 17.9
CSC1CCC(NC(C)=O)C1: CSC1CCC(N=C(C)O)C1 | 14.1 | 14.1
CSC1CCC(NC(C)=O)C1: C=C(O)NC1CCC(SC)C1 | 25.8 | 26.6
CCc1ncc(S)cn1: C=CC1=NCC(S)=CN1 | 24.8 | 25.4
CCc1ncc(S)cn1: C=CC1=NC=C(S)CN1 | 25.1 | 25.5
CCc1ncc(S)cn1: CCC1=NCC(=S)C=N1 | 25.9 | 26.7
CCc1ncc(S)cn1: C=CC1=NCC(=S)CN1 | 29.8 | 30.7
O=C(O)Nc1ccncc1: O=C(O)N=c1cc[nH]cc1 | 15.6 | 15.8
O=C(O)Nc1ccncc1: OC(O)=Nc1ccncc1 | 18.6 | 18.5
CC(=O)CC1OCOO1: CC(O)=CC1OCOO1 | 7.3 | 8.1
CC(=O)CC1OCOO1: C=C(O)CC1OCOO1 | 10.6 | 11.4
CC(=O)N1CCC([N+](=O)[O-])CC1: C=C(O)N1CCC([N+](=O)[O-])CC1 | 23.8 | 24.1
CC(=O)N1CCC([N+](=O)[O-])CC1: CC(=O)N1CCC(=[N+]([O-])O)CC1 | 11.3 | 11.1
CC(=O)N1CCC([N+](=O)[O-])CC1: C=C(O)N1CCC(=[N+]([O-])O)CC1 | 35.6 | 35.7
CNc1cccc(CN(C(N)=O)c2nc(C)sc2N)c1: CNc1cccc(CN(C(N)=O)C2N=C(C)SC2=N)c1 | 11.1 | 11.1
CNc1cccc(CN(C(N)=O)c2nc(C)sc2N)c1: CNc1cccc(CN(C(=N)O)c2nc(C)sc2N)c1 | 19.0 | 18.6
CNc1cccc(CN(C(N)=O)c2nc(C)sc2N)c1: CNc1cccc(CN(C(=N)O)C2N=C(C)SC2=N)c1 | 29.2 | 29.1
CNc1cccc(CN(C(N)=O)c2nc(C)sc2N)c1: C=C1NC(N(Cc2cccc(NC)c2)C(N)=O)C(=N)S1 | 19.1 | 20.1
CNC(=O)COc1ccccc1: CNC(O)=COc1ccccc1 | 24.6 | 25.2
CNC(=O)COc1ccccc1: CN=C(O)COc1ccccc1 | 14.6 | 14.9